Computed vibrations (gas phase, harmonic):

**O=C[C@@H](Cl)C[C@@H]1CO1, C5H7ClO2**

Frequencies (harmonic, cm-1): 67, 86, 108, 151, 239, 290, 338, 408, 464, 608, 783, 793, 861, 902, 925, 960, 1024, 1101, 1120, 1149, 1166, 1185, 1228, 1251, 1288, 1325, 1378, 1413, 1453, 1473, 1534, 1780, 2976, 3065, 3085, 3113, 3122, 3167, 3210
Zero-point energy: 302.6 kJ/mol
Entropy at 298.15 K (vibrations below 60 cm^-1 counted as 60): 385.0 J/(mol K)
Rotational constants (GHz): 2.681, 1.050, 0.836

**O=C[C@@H](Cl)C[C@H]1CO1, C5H7ClO2**

Frequencies (harmonic, cm-1): 56, 74, 104, 144, 221, 301, 344, 422, 487, 612, 712, 794, 876, 892, 935, 968, 1041, 1093, 1112, 1148, 1166, 1179, 1224, 1275, 1288, 1296, 1381, 1411, 1460, 1468, 1536, 1783, 2972, 3061, 3075, 3114, 3115, 3150, 3211
Zero-point energy: 302.1 kJ/mol
Entropy at 298.15 K (vibrations below 60 cm^-1 counted as 60): 388.0 J/(mol K)
Rotational constants (GHz): 2.455, 1.104, 0.834